**Calculated reaction enthalpies from bond strengths (gas phase, 298.15 K, bond dissociation enthalpies in kcal/mol, from a machine-learned potential, ±0.5 kcal/mol)**

C#CCC1=CCC1 + Cl (hydrogen chloride) -> ClCC1=CCC1 + C#C (acetylene); broken C-C in C#CCC1=CCC1 109.2, Cl-H in Cl (hydrogen chloride) 103.0; formed C-Cl in ClCC1=CCC1 69.0, C-H in C#C (acetylene) 133.2; ΔH 212.2 - 202.2 = 10.0 kcal/mol

CC(C)(C)c1cnccc1C=O + CCl (chloromethane) -> CC (ethane) + CC(C)(Cl)c1cnccc1C=O; broken C-C in CC(C)(C)c1cnccc1C=O 73.9, C-Cl in CCl (chloromethane) 83.6; formed C-C in CC (ethane) 90.0, C-Cl in CC(C)(Cl)c1cnccc1C=O 71.5; ΔH 157.5 - 161.5 = -4.0 kcal/mol